Enthalpies of isomers, computed (isolated molecules, 298.15 K)

C4H8ClNO2S (±0.8 kJ/mol)

isomer: ΔH relative to the lowest isomer listed (kJ/mol)
CS(=O)(=O)[C@@H]1N[C@H]1CCl: 0
CS(=O)(=O)[C@@H]1N[C@@H]1CCl: 11

C7H9F3O (±0.9 kJ/mol)

C=CCCO/C=C/C(F)(F)F: 0
C=CCCO/C=C\C(F)(F)F: 17

C7H14N2O (±1.9 kJ/mol)

NC[C@@H]1CCC[C@H]1C(N)=O: 0
CC(C)[C@@](N)(C#N)CCO: 94
CC(C)C[C@@](N)(C#N)CO: 99
CC[C@@H]1NC(=O)[C@H]1N(C)C: 138
CN(CC1CC1)C(=O)CN: 153
C=C[C@@H](CN)N/C=C/CO: 224

C9H13ClN2O4S2 (±1.2 kJ/mol)

CC(=O)NCS(=O)(=O)[C@@H]1[C@@H]2SC[C@H]3O[C@@H](Cl)N[C@]132: 0
CC(=O)NCS(=O)(=O)[C@@H]1[C@@H]2SC[C@H]3O[C@H](Cl)N[C@]132: 3

C10H14N4O2S (±1.1 kJ/mol)

O=C(Nc1nccs1)/C(=N/O)N1CCCCC1: 0
O=C(Nc1nccs1)/C(=N\O)N1CCCCC1: 8

C9H15F3N2 (±1 kJ/mol)

N[C@@H]1CCN[C@@H]2CC[C@@H](C(F)(F)F)[C@H]12: 0
N[C@@H]1CCN[C@@H]2CC[C@@H](C(F)(F)F)[C@@H]12: 7
N[C@@H]1CCN[C@@H]2CC[C@H](C(F)(F)F)[C@@H]12: 8
N[C@@H]1CCN[C@H]2CC[C@@H](C(F)(F)F)[C@@H]12: 20

C13H21N3O4 (±1.3 kJ/mol)

CN[C@@H](O)[C@]1(OC)CC[C@H]1/C=N/c1ocnc1CCO: 0
CN[C@@H](O)[C@@]1(OC)CC[C@H]1/C=N\c1ocnc1CCO: 1
CN[C@@H](O)[C@@]1(OC)CC[C@@H]1/C=N\c1ocnc1CCO: 6
CN[C@@H](O)[C@]1(OC)CC[C@@H]1/C=N\c1ocnc1CCO: 14

C9H15PS (±0.9 kJ/mol)

CS/C=C/C=C/C=C/P(C)C: 0
CS/C=C/C=C/C=C\P(C)C: 4
CS/C=C/C=C\C=C\P(C)C: 6
CS/C=C/C=C\C=C/P(C)C: 10